# Molecules in contact (computed, gas phase, best geometry found, against the relaxed molecules far apart, ±0.004 eV)

| pair | interaction energy (eV) | closest contact |
| --- | --- | --- |
| N#CCCCF with O=c1cccc[nH]1 (2-pyridone) | -0.499 | N···H 2.01 Å |
| C[SiH2]C(C)(C)C with CC(C)=O (acetone) | -0.141 | H···O 2.45 Å |
| C[C@@](N)(O)CO with N#Cc1ccccc1 (benzonitrile) | -0.227 | H···N 2.01 Å |